# Isomers (computed, gas phase, 298.15 K)

## C10H16FN5O3 (±3 kJ/mol)

| isomer | enthalpy above the lowest of these (kJ/mol) |
| --- | --- |
| O/N=C/C[C@@H]1C[C@@](O)(F)CC[C@H]1OCc1nn[nH]n1 | 0 |
| C[C@@]1(N(C[C@@H](O)N(O)CN)c2cnc(F)nc2)CO1 | 43 |

## C7H14ClN (±1.7 kJ/mol)

| isomer | enthalpy above the lowest of these (kJ/mol) |
| --- | --- |
| NC[C@H]1CC[C@H](Cl)CC1 | 0 |
| CC(C)N1CC[C@@H](Cl)C1 | 55 |
| NC[C@@H](Cl)CCC1CC1 | 110 |
| CCC1CCN(Cl)CC1 | 116 |

## C12H13FO (±1 kJ/mol)

| isomer | enthalpy above the lowest of these (kJ/mol) |
| --- | --- |
| C=C(/C=C/CCO)c1ccc(F)cc1 | 0 |
| C=C(/C=C\CCO)c1ccc(F)cc1 | 10 |